Computed reaction enthalpies from bond strengths (isolated molecules, 298.15 K, bond dissociation enthalpies in kJ/mol, ±3 kJ/mol)

CC(=O)NCC(C(N)=O)C(=O)NCC(C)(C)C + ClCl → CC(=O)NC(Cl)C(C(N)=O)C(=O)NCC(C)(C)C + Cl: ΔH -107 kJ/mol
  broken: C-H in CC(=O)NCC(C(N)=O)C(=O)NCC(C)(C)C 405, Cl-Cl in ClCl 242
  formed: C-Cl in CC(=O)NC(Cl)C(C(N)=O)C(=O)NCC(C)(C)C 323, H-Cl in Cl 431

CC(=O)NCNC(=O)C(CC1CC1)C(N)=O + ClCl → CC(=O)NC(Cl)NC(=O)C(CC1CC1)C(N)=O + Cl: ΔH -113 kJ/mol
  broken: C-H in CC(=O)NCNC(=O)C(CC1CC1)C(N)=O 395, Cl-Cl in ClCl 242
  formed: C-Cl in CC(=O)NC(Cl)NC(=O)C(CC1CC1)C(N)=O 319, H-Cl in Cl 431